**Conformers (calculated, gas phase, atoms numbered as in the SMILES, hydrogens last, from a machine-learned potential, ±0.1 kcal/mol)**

**C=CO[C@@H](C#CC)/C=C\[Si](C)(C)C**

conformer	shape	relative energy (kcal/mol)
1	C1-C2-O3-C4 -3°; C2-O3-C4-C5 74°; O3-C4-C8-C9 126°; C8-C9-Si10-C11 59°	0.00
2	C1-C2-O3-C4 -4°; C2-O3-C4-C5 73°; O3-C4-C8-C9 -3°; C8-C9-Si10-C11 68°	0.84
3	C1-C2-O3-C4 -3°; C2-O3-C4-C5 71°; O3-C4-C8-C9 -25°; C8-C9-Si10-C11 -48°	0.94
4	C1-C2-O3-C4 2°; C2-O3-C4-C5 165°; O3-C4-C8-C9 148°; C8-C9-Si10-C11 173°	1.04
5	C1-C2-O3-C4 -179°; C2-O3-C4-C5 65°; O3-C4-C8-C9 129°; C8-C9-Si10-C11 177°	1.69

**C#C[C@H]1C=C[C@@H](OC(F)(F)F)C=C1**

conformer	shape	relative energy (kcal/mol)
1	C5-C6-O7-C8 -120°; C6-O7-C8-F9 -180°	0.00
2	C5-C6-O7-C8 80°; C6-O7-C8-F9 -45°	2.03

**NC(=O)[C@@H]1C[C@@H]2CCO[C@H]2[C@@]1(F)Nc1cn[nH]c1**

conformer	shape	relative energy (kcal/mol)
1	H19-N1-C2-O3 14°; N1-C2-C4-C5 -155°; C10-C11-N13-C14 177°; C11-N13-C14-C15 57°	0.00
2	H19-N1-C2-O3 13°; N1-C2-C4-C5 -153°; C10-C11-N13-C14 179°; C11-N13-C14-C15 -116°	0.21
3	H19-N1-C2-O3 -9°; N1-C2-C4-C5 89°; C10-C11-N13-C14 175°; C11-N13-C14-C15 -162°	2.30
4	H19-N1-C2-O3 11°; N1-C2-C4-C5 167°; C10-C11-N13-C14 -179°; C11-N13-C14-C15 -24°	4.05

**COC(=O)c1ccc(CS[C@@H]2CNCc3nccnc32)c(C)c1**

conformer	shape	relative energy (kcal/mol)
1	C1-O2-C3-O4 0°; O2-C3-C5-C6 180°; C7-C8-C9-S10 -102°; C8-C9-S10-C11 54°; C9-S10-C11-C12 -157°	0.00
2	C1-O2-C3-O4 0°; O2-C3-C5-C6 180°; C7-C8-C9-S10 -101°; C8-C9-S10-C11 54°; C9-S10-C11-C12 -156°	0.01
3	C1-O2-C3-O4 0°; O2-C3-C5-C6 178°; C7-C8-C9-S10 117°; C8-C9-S10-C11 -72°; C9-S10-C11-C12 116°	0.02
4	C1-O2-C3-O4 0°; O2-C3-C5-C6 -1°; C7-C8-C9-S10 52°; C8-C9-S10-C11 55°; C9-S10-C11-C12 -151°	1.09
5	C1-O2-C3-O4 0°; O2-C3-C5-C6 179°; C7-C8-C9-S10 96°; C8-C9-S10-C11 160°; C9-S10-C11-C12 73°	1.32

**CCO[C@@H]1c2cnn(C(F)(F)F)c2SC[C@H]1NOB(O)O**

conformer	shape	relative energy (kcal/mol)
1	C1-C2-O3-C4 -85°; C2-O3-C4-C5 -96°; N7-N8-C9-F10 -35°; C15-C16-N17-O18 65°; C16-N17-O18-B19 -125°	0.00
2	C1-C2-O3-C4 179°; C2-O3-C4-C5 -155°; N7-N8-C9-F10 157°; C15-C16-N17-O18 -58°; C16-N17-O18-B19 -94°	1.34
3	C1-C2-O3-C4 76°; C2-O3-C4-C5 -122°; N7-N8-C9-F10 -161°; C15-C16-N17-O18 72°; C16-N17-O18-B19 -114°	6.19
4	C1-C2-O3-C4 82°; C2-O3-C4-C5 -147°; N7-N8-C9-F10 -84°; C15-C16-N17-O18 -179°; C16-N17-O18-B19 96°	6.54
5	C1-C2-O3-C4 -67°; C2-O3-C4-C5 -58°; N7-N8-C9-F10 -44°; C15-C16-N17-O18 -61°; C16-N17-O18-B19 140°	7.57

**C(=N/c1nccc2csnc12)/c1ccccc1**

conformer	shape	relative energy (kcal/mol)
1	C1-N2-C3-N4 114°; N2-C1-C12-C13 151°	0.00
2	C1-N2-C3-N4 80°; N2-C1-C12-C13 18°	0.80
3	C1-N2-C3-N4 75°; N2-C1-C12-C13 23°	0.81